Conformers, computed (gas phase, atoms numbered as in the SMILES, hydrogens last, ±0.1 kcal/mol):

CN(C)[C@@H]1CCC[C@H]2S[C@H]12:

conformer: shape, relative energy (kcal/mol)
1: C1-N2-C4-C5 -175°; N2 on C4 axial; S9 on C8 equatorial; S9 on C10 equatorial, 0.00
2: C1-N2-C4-C5 -179°, 2.09
3: C1-N2-C4-C5 68°, 4.88
4: C1-N2-C4-C5 55°; N2 on C4 axial; S9 on C8 equatorial; S9 on C10 equatorial, 5.01
5: C1-N2-C4-C5 -62°, 5.92

COC(=O)[C@@H]1CCc2nccnc2C[C@@]1(OC(N)=O)C(F)F:

1: C1-O2-C3-O4 -2°; O2-C3-C5-C6 70°; C14-C15-O16-C17 68°; C15-O16-C17-N18 -179°; O16-C17-N18-H35 -167°, 0.00
2: C1-O2-C3-O4 7°; O2-C3-C5-C6 -148°; C14-C15-O16-C17 160°; C15-O16-C17-N18 178°; O16-C17-N18-H35 -17°, 0.98
3: C1-O2-C3-O4 3°; O2-C3-C5-C6 -72°; C14-C15-O16-C17 -156°; C15-O16-C17-N18 -173°; O16-C17-N18-H35 -165°, 1.25
4: C1-O2-C3-O4 -5°; O2-C3-C5-C6 59°; C14-C15-O16-C17 60°; C15-O16-C17-N18 -178°; O16-C17-N18-H35 -17°, 2.30
5: C1-O2-C3-O4 -3°; O2-C3-C5-C6 53°; C14-C15-O16-C17 69°; C15-O16-C17-N18 179°; O16-C17-N18-H35 -167°, 3.55

CC(=O)OC[C@@H](C(=O)O)C(=O)NCO:

1: C1-C2-O4-C5 172°; C2-O4-C5-C6 -74°; O4-C5-C6-C7 -170°; C5-C6-C7-O8 66°; C6-C7-O9-H21 179°; hydrogen bond N12-H···O8 2.07 Å, 0.00
2: C1-C2-O4-C5 -180°; C2-O4-C5-C6 -179°; O4-C5-C6-C7 62°; C5-C6-C7-O8 60°; C6-C7-O9-H21 -180°; hydrogen bond N12-H···O8 2.09 Å, 0.38
3: C1-C2-O4-C5 -178°; C2-O4-C5-C6 -78°; O4-C5-C6-C7 173°; C5-C6-C7-O8 12°; C6-C7-O9-H21 -178°, 1.09
4: C1-C2-O4-C5 -178°; C2-O4-C5-C6 -74°; O4-C5-C6-C7 131°; C5-C6-C7-O8 122°; C6-C7-O9-H21 0°; hydrogen bond O9-H···O3 1.76 Å; hydrogen bond O14-H···O8 1.96 Å, 1.71